Computed positions (Å), displacements from the relaxed shape (Å), forces (eV/Å, ±0.009) and work on the way back, half of force times distance (eV), distorted molecules. Atoms in the order of the SMILES, hydrogens last

CC/C=C\c1cccc(S(C)(=O)=O)c1

| atom | x (Å) | y (Å) | z (Å) | dx (Å) | dy (Å) | dz (Å) | Fx (eV/Å) | Fy (eV/Å) | Fz (eV/Å) | work (eV) |
| --- | --- | --- | --- | --- | --- | --- | --- | --- | --- | --- |
| C1 | 0.159 | 1.273 | 3.150 | -0.088 | -0.009 | -0.058 | 2.739 | 1.960 | -0.132 | 0.126 |
| C2 | -0.885 | 0.258 | 2.667 | -0.075 | -0.006 | -0.116 | 1.483 | -0.912 | 5.628 | 0.379 |
| C3 | -0.138 | -1.137 | 2.745 | 0.121 | -0.012 | 0.050 | -2.814 | 0.355 | -4.199 | 0.277 |
| C4 | -0.084 | -1.909 | 1.572 | -0.038 | -0.051 | -0.021 | 2.181 | -1.658 | 5.247 | 0.054 |
| C5 | -0.210 | -1.604 | 0.251 | 0.069 | -0.158 | 0.052 | -2.002 | 8.217 | -6.684 | 0.892 |
| C6 | -0.853 | -2.253 | -0.829 | -0.044 | 0.112 | -0.116 | 0.789 | -6.201 | 6.103 | 0.719 |
| C7 | -1.182 | -1.972 | -2.102 | -0.119 | 0.041 | -0.068 | 3.393 | 4.010 | 2.357 | 0.200 |
| C8 | -0.666 | -0.708 | -2.468 | 0.109 | 0.021 | 0.013 | -4.335 | -2.464 | -3.156 | 0.283 |
| C9 | -0.334 | 0.185 | -1.513 | -0.119 | 0.010 | 0.072 | 1.761 | -0.405 | -0.874 | 0.138 |
| S10 | 0.203 | 1.657 | -2.233 | 0.006 | -0.144 | -0.098 | -6.890 | 9.646 | 4.996 | 0.960 |
| C11 | 1.737 | 1.723 | -2.707 | -0.089 | 0.114 | 0.085 | 5.442 | -5.709 | -4.396 | 0.754 |
| O12 | 0.368 | 2.604 | -0.897 | 0.079 | -0.044 | 0.085 | -0.764 | -3.260 | -4.340 | 0.143 |
| O13 | -0.804 | 2.255 | -3.293 | -0.131 | 0.117 | -0.069 | 3.835 | -3.097 | 3.136 | 0.541 |
| C14 | -0.063 | -0.185 | -0.209 | -0.100 | -0.019 | 0.053 | 0.690 | -1.922 | 1.016 | -0.011 |
| H15 | 0.731 | 1.063 | 4.052 | 0.037 | 0.061 | -0.110 | -0.692 | -0.780 | 0.615 | 0.070 |
| H16 | -0.154 | 2.324 | 3.336 | 0.037 | 0.052 | 0.019 | -0.448 | -0.738 | -0.447 | 0.032 |
| H17 | 1.121 | 1.412 | 2.511 | 0.073 | 0.065 | 0.038 | -1.932 | -0.435 | -0.002 | 0.085 |
| H18 | -1.240 | 0.682 | 1.790 | 0.017 | 0.120 | -0.045 | -1.015 | -0.348 | -1.859 | -0.012 |
| H19 | -1.713 | 0.241 | 3.545 | -0.100 | -0.021 | 0.022 | 1.541 | -0.006 | -2.260 | 0.102 |
| H20 | -0.021 | -1.605 | 3.710 | 0.003 | -0.011 | 0.065 | 0.301 | 0.150 | -0.025 | 0.001 |
| H21 | 0.381 | -2.899 | 1.659 | 0.078 | -0.023 | -0.063 | -0.412 | -0.080 | 0.567 | 0.033 |
| H22 | -0.920 | -3.266 | -0.233 | 0.119 | 0.100 | 0.140 | -1.111 | 0.582 | -2.531 | 0.214 |
| H23 | -1.527 | -2.613 | -2.771 | -0.035 | 0.124 | -0.061 | -1.640 | -2.686 | -2.522 | 0.061 |
| H24 | -1.044 | -0.506 | -3.506 | -0.058 | -0.083 | -0.010 | 1.325 | 0.859 | 0.912 | 0.079 |
| H25 | 2.153 | 2.551 | -3.163 | 0.030 | -0.045 | -0.019 | -0.253 | 2.569 | -0.254 | 0.059 |
| H26 | 2.526 | 1.319 | -1.991 | 0.036 | 0.050 | 0.011 | -1.525 | 0.279 | -0.740 | 0.025 |
| H27 | 1.784 | 1.015 | -3.805 | -0.011 | 0.111 | -0.188 | 0.015 | 1.259 | 3.045 | 0.216 |
| H28 | 0.399 | 0.551 | 0.384 | -0.081 | -0.017 | -0.011 | 0.340 | 0.818 | 0.798 | 0.025 |

Sum of the work: 6.444 eV. Energy above the relaxed shape: 6.855 eV

COCC(=O)/C=C\[C@@H](O)Cl

| atom | x (Å) | y (Å) | z (Å) | dx (Å) | dy (Å) | dz (Å) | Fx (eV/Å) | Fy (eV/Å) | Fz (eV/Å) | work (eV) |
| --- | --- | --- | --- | --- | --- | --- | --- | --- | --- | --- |
| C1 | 2.802 | 1.391 | 1.733 | 0.108 | 0.128 | -0.095 | -5.761 | -2.924 | 6.545 | 0.809 |
| O2 | 1.544 | 0.476 | 1.336 | -0.104 | -0.046 | 0.101 | 3.891 | 0.306 | 0.893 | 0.164 |
| C3 | 0.838 | 1.132 | 0.422 | -0.058 | -0.183 | 0.064 | 0.562 | 7.503 | -1.009 | 0.735 |
| C4 | -0.337 | 0.589 | -0.324 | -0.110 | 0.054 | -0.030 | 14.796 | -15.835 | 15.304 | 1.471 |
| O5 | -0.894 | 1.213 | -0.933 | 0.109 | 0.044 | 0.061 | -14.341 | 14.290 | -14.917 | 0.922 |
| C6 | -0.299 | -0.928 | -0.114 | -0.024 | -0.009 | -0.039 | -2.273 | -0.647 | 0.147 | -0.027 |
| C7 | -1.277 | -1.797 | -0.438 | -0.096 | 0.001 | 0.099 | 0.740 | -2.535 | -2.055 | 0.139 |
| C8 | -2.534 | -1.691 | -1.388 | -0.101 | -0.084 | -0.050 | 17.110 | 16.788 | -5.561 | 1.430 |
| O9 | -3.018 | -0.398 | -1.306 | 0.057 | 0.018 | -0.030 | -2.565 | -1.410 | 0.417 | 0.092 |
| Cl10 | -2.003 | -1.950 | -3.084 | -0.082 | 0.092 | -0.023 | -0.078 | -0.752 | 0.100 | 0.033 |
| H11 | 3.258 | 0.691 | 2.464 | 0.036 | 0.098 | -0.034 | 0.347 | 0.380 | -0.997 | -0.042 |
| H12 | 3.422 | 1.788 | 1.051 | 0.036 | 0.151 | -0.017 | 1.523 | 1.127 | -2.951 | -0.138 |
| H13 | 2.286 | 2.123 | 2.518 | -0.014 | 0.013 | 0.123 | 1.163 | -0.803 | -2.281 | 0.154 |
| H14 | 1.461 | 1.616 | -0.469 | -0.060 | -0.102 | -0.019 | -0.606 | -1.300 | 1.337 | -0.072 |
| H15 | 0.522 | 2.265 | 0.907 | 0.082 | 0.099 | 0.032 | 0.093 | -2.652 | -1.106 | 0.145 |
| H16 | 0.410 | -1.420 | 0.558 | -0.140 | -0.110 | 0.057 | 0.314 | 1.017 | -0.442 | 0.091 |
| H17 | -0.924 | -2.877 | -0.294 | 0.064 | -0.035 | 0.025 | -1.057 | 1.332 | 0.168 | 0.055 |
| H18 | -3.067 | -2.232 | -1.103 | 0.078 | 0.157 | -0.008 | -15.140 | -14.776 | 6.725 | 1.777 |
| H19 | -2.353 | 0.238 | -1.469 | 0.054 | -0.058 | -0.150 | 1.280 | 0.894 | -0.314 | -0.032 |

Sum of the work: 7.706 eV. Energy above the relaxed shape: 6.822 eV